Computed forces (±0.014 nN), one bond to hydrogen stretched or pressed. Atoms in the order of the SMILES, hydrogens last

molecule,bond,relaxed length (pm),length (pm),"force on H, away from its neighbour (nN)",energy above the relaxed shape (zJ)
CC(=O)C[C@H]1CN=NN1,C1–H12,108.9,95.9,10.270,59
CSCC(=O)O/N=C\c1ccncc1,C3–H18,108.3,99.7,6.171,25
C[C@H](CC=O)C[Si](C)(C)C,C8–H22,109.1,95.9,10.276,59
O=C[C@H](O)/C=C/C(=O)[SiH3],Si9–H16,147.5,129.9,7.827,61
C#CCCC(=O)CC=O,C7–H15,108.7,95.7,10.349,59
CO/N=C/C=C\C(F)(F)F,C1–H12,108.8,100.2,5.922,24
N#CC/C=C\C(=O)CB(O)O,C5–H15,108.0,118.8,-4.442,26